# Tautomers, calculated (gas phase, 298.15 K, machine-learned potential, ±1.7 kJ/mol)

tautomer A: tautomer B | ΔH (A to B) (kJ/mol) | ΔG (A to B) (kJ/mol)
C=C(O)N1CCC(F)C1: CC(=O)N1CCC(F)C1 | -102 | -103